Computed bond dissociation enthalpy by substituent (gas phase, 298.15 K, from a machine-learned potential, ±0.5 kcal/mol)

{"substituent": "phenoxy", "molecule": "O=C(OCCO)OCOc1ccccc1", "product": "O=[C]OCOc1ccccc1 + [O]CCO", "bond_dissociation_enthalpy_kcal_per_mol": 101.0}
{"substituent": "2-furyl", "molecule": "O=C(OCCO)OCc1ccco1", "product": "O=[C]OCc1ccco1 + [O]CCO", "bond_dissociation_enthalpy_kcal_per_mol": 101.6}
{"substituent": "H", "molecule": "COC(=O)OCCO", "product": "CO[C]=O + [O]CCO", "bond_dissociation_enthalpy_kcal_per_mol": 102.3}
{"substituent": "fluoro", "molecule": "O=C(OCF)OCCO", "product": "O=[C]OCF + [O]CCO", "bond_dissociation_enthalpy_kcal_per_mol": 102.6}
{"substituent": "methylsulfinyl", "molecule": "CS(=O)COC(=O)OCCO", "product": "CS(=O)CO[C]=O + [O]CCO", "bond_dissociation_enthalpy_kcal_per_mol": 105.9}

{"substituent": "2-hydroxyethyl", "molecule": "COC(O)(CCCO)CC(=O)O", "product": "C[O] + O=C(O)C[C](O)CCCO", "bond_dissociation_enthalpy_kcal_per_mol": 86.5}
{"substituent": "phenoxy", "molecule": "COC(O)(COc1ccccc1)CC(=O)O", "product": "C[O] + O=C(O)C[C](O)COc1ccccc1", "bond_dissociation_enthalpy_kcal_per_mol": 87.5}
{"substituent": "4-nitrophenyl", "molecule": "COC(O)(CC(=O)O)Cc1ccc([N+](=O)[O-])cc1", "product": "C[O] + O=C(O)C[C](O)Cc1ccc([N+](=O)[O-])cc1", "bond_dissociation_enthalpy_kcal_per_mol": 88.3}
{"substituent": "H", "molecule": "COC(C)(O)CC(=O)O", "product": "C[O] + C[C](O)CC(=O)O", "bond_dissociation_enthalpy_kcal_per_mol": 89.1}
{"substituent": "4-aminophenyl", "molecule": "COC(O)(CC(=O)O)Cc1ccc(N)cc1", "product": "C[O] + Nc1ccc(C[C](O)CC(=O)O)cc1", "bond_dissociation_enthalpy_kcal_per_mol": 89.3}

{"substituent": "bromo", "molecule": "CSC(C)CBr", "product": "CS[CH]CBr + [CH3]", "bond_dissociation_enthalpy_kcal_per_mol": 79.8}
{"substituent": "isopropyl", "molecule": "CSC(C)CC(C)C", "product": "CS[CH]CC(C)C + [CH3]", "bond_dissociation_enthalpy_kcal_per_mol": 82.2}
{"substituent": "amino", "molecule": "CSC(C)CN", "product": "CS[CH]CN + [CH3]", "bond_dissociation_enthalpy_kcal_per_mol": 83.0}
{"substituent": "ethynyl", "molecule": "C#CCC(C)SC", "product": "C#CC[CH]SC + [CH3]", "bond_dissociation_enthalpy_kcal_per_mol": 84.1}
{"substituent": "acetamido", "molecule": "CSC(C)CNC(C)=O", "product": "CS[CH]CNC(C)=O + [CH3]", "bond_dissociation_enthalpy_kcal_per_mol": 84.1}